**Heats of reaction (calculated, gas phase, 298.15 K, ±0.7 kcal/mol)**

| reaction | heat of reaction (kcal/mol) | Gibbs energy of reaction (kcal/mol) |
| --- | --- | --- |
| CC(=O)NC1CCN(C(N)=O)C(=O)C1 + ClCl → CC(=O)NC1CC(=O)N(C(N)=O)C(Cl)C1 + Cl | -29.6 | -28.9 |
| CC(=O)NC1CCN(C(N)=O)C(=O)C1 + C → CC + NC(=O)N1CCC(NC=O)CC1=O | 9.2 | 9.1 |
| CC#CCNC(=O)CF + O → CC#CCN + O=C(O)CF | 9.3 | 8.0 |
| CC#CCNC(=O)CF + ClCl → CC#CC(Cl)NC(=O)CF + Cl | -27.9 | -27.1 |
| CC(=O)OC1CC(C=O)CCC1C(N)=O + C → CC(=O)OC1CC(C=O)CCC1C + NC=O | 7.9 | 5.6 |
| CC(=O)OC1CC(C=O)CCC1C(N)=O + O → CC(=O)O + NC(=O)C1CCC(C=O)CC1O | 0.9 | 0.1 |
| O=CC1CCCC1C=O + [H][H] → O=CC1CCCC1CO | -17.6 | -8.4 |
| O=CC1CCCC1C=O + OO → O=CC1CCCC1C(=O)O + O | -87.9 | -86.4 |
| FC(F)(F)c1ccccc1 + ClCl → FC(F)(F)c1ccccc1Cl + Cl | -26.0 | -25.3 |
| FC(F)(F)c1ccccc1 + O[N+](=O)[O-] → O=[N+]([O-])c1cccc(C(F)(F)F)c1 + O | -28.5 | -27.0 |